## Bonds broken and formed, computed (gas phase, 298.15 K, bond dissociation enthalpies in kcal/mol, ±0.6 kcal/mol)

N#CCCN=Cc1ccc(C#N)cc1 + N → N#CCCN=CN + N#Cc1ccccc1
Broken: C-C in N#CCCN=Cc1ccc(C#N)cc1 107.2, N-H in N 107.2
Formed: C-N in N#CCCN=CN 100.0, C-H in N#Cc1ccccc1 113.2
ΔH = 214.4 - 213.2 = 1.2 kcal/mol